Computed conformers (isolated molecules, atoms numbered as in the SMILES, hydrogens last, ±0.004 eV)

N#CCC=C=CCc1ccncc1:

conformer: shape, ΔE (eV)
1: C2-C3-C4-C5 -104°; C5-C6-C7-C8 -98°; C6-C7-C8-C9 78°, 0.000
2: C2-C3-C4-C5 -123°; C5-C6-C7-C8 115°; C6-C7-C8-C9 -75°, 0.001
3: C2-C3-C4-C5 124°; C5-C6-C7-C8 -119°; C6-C7-C8-C9 74°, 0.008
4: C2-C3-C4-C5 123°; C5-C6-C7-C8 118°; C6-C7-C8-C9 106°, 0.008
5: C2-C3-C4-C5 121°; C5-C6-C7-C8 119°; C6-C7-C8-C9 99°, 0.010

N#CCC=C=Cc1ccc(N)cc1:

1: C2-C3-C4-C5 120°; C5-C6-C7-C8 -179°; C9-C10-N11-H20 156°, 0.000
2: C2-C3-C4-C5 -121°; C5-C6-C7-C8 178°; C9-C10-N11-H20 156°, 0.011

N#CCCC=C=CCCO:

1: C2-C3-C4-C5 65°; C3-C4-C5-C6 7°; C6-C7-C8-C9 130°; C7-C8-C9-O10 -58°; C8-C9-O10-H21 -55°; hydrogen bond O10-H···N1 2.19 Å, 0.000
2: C2-C3-C4-C5 65°; C3-C4-C5-C6 3°; C6-C7-C8-C9 126°; C7-C8-C9-O10 62°; C8-C9-O10-H21 -176°, 0.086
3: C2-C3-C4-C5 -66°; C3-C4-C5-C6 3°; C6-C7-C8-C9 19°; C7-C8-C9-O10 66°; C8-C9-O10-H21 -62°, 0.087
4: C2-C3-C4-C5 180°; C3-C4-C5-C6 0°; C6-C7-C8-C9 118°; C7-C8-C9-O10 62°; C8-C9-O10-H21 -178°, 0.153
5: C2-C3-C4-C5 -178°; C3-C4-C5-C6 -114°; C6-C7-C8-C9 110°; C7-C8-C9-O10 -64°; C8-C9-O10-H21 52°, 0.162

N#CCCC=C=COC(F)(F)F:

1: C2-C3-C4-C5 65°; C3-C4-C5-C6 5°; C6-C7-O8-C9 -3°; C7-O8-C9-F10 -179°, 0.000
2: C2-C3-C4-C5 179°; C3-C4-C5-C6 0°; C6-C7-O8-C9 -2°; C7-O8-C9-F10 61°, 0.016
3: C2-C3-C4-C5 -65°; C3-C4-C5-C6 -6°; C6-C7-O8-C9 -179°; C7-O8-C9-F10 180°, 0.026
4: C2-C3-C4-C5 -63°; C3-C4-C5-C6 106°; C6-C7-O8-C9 -3°; C7-O8-C9-F10 62°, 0.059
5: C2-C3-C4-C5 60°; C3-C4-C5-C6 118°; C6-C7-O8-C9 179°; C7-O8-C9-F10 60°, 0.062

N#Cc1ccc(C=C=CCBr)cc1:

1: C5-C6-C7-C8 -174°; C8-C9-C10-Br11 109°, 0.000
2: C5-C6-C7-C8 -7°; C8-C9-C10-Br11 -112°, 0.000
3: C5-C6-C7-C8 0°; C8-C9-C10-Br11 -115°, 0.020

N#Cc1ccc(C=C=CCC(F)(F)F)cc1:

1: C5-C6-C7-C8 176°; C8-C9-C10-C11 -112°; C9-C10-C11-F12 -58°, 0.000
2: C5-C6-C7-C8 4°; C8-C9-C10-C11 115°; C9-C10-C11-F12 178°, 0.001
3: C5-C6-C7-C8 0°; C8-C9-C10-C11 116°; C9-C10-C11-F12 58°, 0.023
4: C5-C6-C7-C8 6°; C8-C9-C10-C11 6°; C9-C10-C11-F12 -62°, 0.065